Calculated isomers (gas phase, 298.15 K, machine-learned potential, ±0.2 kcal/mol):

**C15H21NO3S**

isomer,enthalpy above the lowest of these (kcal/mol)
CCOC1(/N=C/c2ccc(C(=O)OC)s2)CCCCC1,0.0
CCOC1(/N=C\c2ccc(C(=O)OC)s2)CCCCC1,6.0

**C8H15N**

isomer,enthalpy above the lowest of these (kcal/mol)
C/C(=C/C1CCC1)CN,0.8
C/C(=C\C1CCC1)CN,0.0